Electron affinities of radicals, computed (gas phase, 298.15 K, from a machine-learned potential, ±0.4 kcal/mol):

radical	anion	electron affinity (kcal/mol)
[NH]c1cc[nH]c1	[NH-]c1cc[nH]c1	15.6
NC1=C[N]C=C1	Nc1cc[n-]c1	38.1